Proton affinities of O=C1CC(CO)CCN1CO (calculated, gas phase, 298.15 K, machine-learned potential, ±2 kJ/mol)

ion formed	atom	proton affinity (kJ/mol)
OCC1CCN(CO)C(=[OH+])C1	O	915.7
O=C1CC(C[OH2+])CCN1CO	O	770.2